Reaction enthalpies from bond strengths, calculated (isolated molecules, 298.15 K, bond dissociation enthalpies in kJ/mol, from a machine-learned potential, ±2 kJ/mol)

CC(=O)Nc1ccnc(S)c1 + F → CC(=O)Nc1ccnc(F)c1 + S
Broken: C-S in CC(=O)Nc1ccnc(S)c1 357, F-H in F 570
Formed: C-F in CC(=O)Nc1ccnc(F)c1 530, S-H in S 380
ΔH = 927 - 910 = 17 kJ/mol